Computed bond dissociation enthalpy by substituent (gas phase, 298.15 K, ±0.02 eV):

substituent	molecule	product	bond dissociation enthalpy (eV)
isopropyl	CC(C)CC(C)CCN	C[CH]CC(C)C + [CH2]CN	3.757
dimethylamino	CC(CCN)CN(C)C	C[CH]CN(C)C + [CH2]CN	3.802
amino	CC(CN)CCN	C[CH]CN + [CH2]CN	3.816
cyano	CC(CC#N)CCN	C[CH]CC#N + [CH2]CN	3.911
hydroxy	CC(CO)CCN	C[CH]CO + [CH2]CN	3.933

substituent	molecule	product	bond dissociation enthalpy (eV)
methoxycarbonyl	COC(=O)CCc1cccc(CN)c1	COC(=O)[CH]Cc1cccc(CN)c1 + [H]	4.097
hydroxy	NCc1cccc(CCO)c1	NCc1cccc(C[CH]O)c1 + [H]	4.134
nitro	NCc1cccc(CC[N+](=O)[O-])c1	NCc1cccc(C[CH][N+](=O)[O-])c1 + [H]	4.208
chloro	NCc1cccc(CCCl)c1	NCc1cccc(C[CH]Cl)c1 + [H]	4.254
methylsulfonyl	CS(=O)(=O)CCc1cccc(CN)c1	CS(=O)(=O)[CH]Cc1cccc(CN)c1 + [H]	4.341

substituent	molecule	product	bond dissociation enthalpy (eV)
methyl	CC1C=CCC=C1	CC1[C]=CCC=C1 + [H]	4.761
hydroxymethyl	OCC1C=CCC=C1	OCC1[C]=CCC=C1 + [H]	4.764
4-chlorophenyl	Clc1ccc(C2C=CCC=C2)cc1	Clc1ccc(C2[C]=CCC=C2)cc1 + [H]	4.790
2-furyl	C1=CC(c2ccco2)C=CC1	[C]1=CCC=CC1c1ccco1 + [H]	4.798
fluoro	FC1C=CCC=C1	FC1[C]=CCC=C1 + [H]	4.839